## Acidities, calculated (gas phase, 298.15 K, machine-learned potential, ±0.02 eV)

### CC(=O)CC(=O)c1cccc(C(C)C)c1

ion formed,atom,deprotonation enthalpy (eV)
CC(=O)[CH-]C(=O)c1cccc(C(C)C)c1,C,14.665
[CH2-]C(=O)CC(=O)c1cccc(C(C)C)c1,C,15.403

### CC(=O)OC1CC1C=CC#N

ion formed,atom,deprotonation enthalpy (eV)
[CH2-]C(=O)OC1CC1C=CC#N,C,15.630

### C#Cc1c(C=C)ncc(C#CC2COC3NNCC3C2)c1CCO

ion formed,atom,deprotonation enthalpy (eV)
[C-]#Cc1c(C=C)ncc(C#CC2COC3NNCC3C2)c1CCO,C,15.289
C#Cc1c(C=C)ncc(C#CC2COC3NNCC3C2)c1CC[O-],O,15.687
C#Cc1c(C=C)ncc(C#CC2COC3N[N-]CC3C2)c1CCO,N,16.117

### O=P(O)(O)OCB(O)O

ion formed,atom,deprotonation enthalpy (eV)
O=P([O-])(O)OCB(O)O,O,13.850
O=P(O)(O)OCB([O-])O,O,14.623

### C[N+]([O-])=CC(=O)O

ion formed,atom,deprotonation enthalpy (eV)
C[N+]([O-])=CC(=O)[O-],O,14.567

### NCC(=O)NCc1cccs1

ion formed,atom,deprotonation enthalpy (eV)
NCC(=O)[N-]Cc1cccs1,N,15.211
N[CH-]C(=O)NCc1cccs1,C,16.180